Distorted molecules, computed forces (eV/Å, ±0.009) and positions (Å). Atoms in the order of the SMILES, hydrogens last

**CC(C)C1=C[C@@H](c2ccc(C#N)cc2)C1**

Energy above the relaxed shape: 6.562 eV

atom Fx Fy Fz x y z
C1 -1.969 -6.297 -2.122 -2.060 3.395 0.310
C2 -3.410 8.293 -0.715 -1.383 2.450 -0.945
C3 -0.117 -0.430 -5.473 -2.521 1.747 -1.576
C4 -0.125 0.731 4.931 -0.299 1.688 -0.612
C5 0.078 1.239 1.773 0.281 1.445 0.581
C6 -4.866 -1.298 5.823 1.353 0.479 -0.133
C7 7.703 0.270 -3.888 1.290 -0.874 0.574
C8 -3.888 -3.698 1.868 2.569 -1.574 0.433
C9 -7.100 3.082 1.008 2.619 -2.971 0.682
C10 0.207 5.076 -1.172 1.419 -3.710 1.142
C11 0.199 -2.356 -0.168 1.485 -4.965 1.646
N12 0.104 -0.998 0.691 1.470 -6.101 1.840
C13 7.668 1.555 -1.746 0.197 -3.005 1.158
C14 -8.293 2.236 0.525 0.314 -1.689 0.808
C15 4.563 -2.148 -8.478 0.498 0.799 -1.258
H16 1.322 -0.267 0.887 -2.950 3.934 -0.117
H17 2.188 2.496 1.363 -1.311 3.780 0.862
H18 -0.377 1.913 -1.038 -2.353 2.481 1.000
H19 -1.031 -2.948 0.969 -0.976 3.455 -1.618
H20 -1.393 1.672 1.857 -2.029 1.094 -2.507
H21 -0.567 -0.113 0.899 -2.937 0.948 -1.007
H22 1.980 -1.806 1.507 -3.352 2.465 -2.091
H23 0.761 -1.152 -1.986 0.052 1.908 1.634
H24 3.761 1.421 -0.350 2.243 0.888 0.055
H25 3.162 2.162 -1.191 3.415 -1.216 0.051
H26 5.756 -3.010 0.191 3.390 -3.509 0.857
H27 -5.838 -2.787 1.837 -0.637 -3.362 1.436
H28 1.551 -1.821 0.388 -0.693 -1.040 0.722
H29 -1.294 -0.128 1.638 1.185 1.201 -2.166
H30 -0.738 -0.891 0.173 0.094 -0.019 -1.820

**COCc1ccc(OC(F)(F)F)[nH]1**

Energy above the relaxed shape: 2.365 eV

atom Fx Fy Fz x y z
C1 -3.940 -3.798 2.931 -0.920 2.237 1.482
O2 0.122 0.061 -5.602 -0.709 2.600 0.246
C3 1.558 0.053 -0.855 -1.357 1.726 -0.763
C4 -0.922 2.955 -0.181 -0.807 0.302 -0.675
C5 -8.862 6.319 0.306 -1.361 -0.935 -0.601
C6 5.548 -11.483 -1.143 -0.460 -1.793 -0.626
C7 -0.239 -0.800 1.428 0.771 -1.233 -0.848
O8 0.581 -0.593 0.538 2.044 -1.710 -0.857
C9 -6.758 1.564 -1.146 2.666 -2.081 0.382
F10 0.553 0.677 -0.092 1.979 -3.088 0.961
F11 5.500 -1.878 -0.908 3.793 -2.407 0.096
F12 0.027 0.370 1.119 2.646 -1.026 1.161
N13 3.603 2.603 -0.627 0.489 0.064 -0.774
H14 1.652 0.165 0.051 -2.056 2.306 1.738
H15 -0.065 0.800 -0.653 -0.676 1.159 1.753
H16 1.225 1.831 1.749 -0.336 2.792 2.107
H17 -0.386 0.251 0.575 -2.432 1.661 -0.673
H18 0.091 -0.690 2.064 -1.180 2.202 -1.813
H19 0.436 -0.467 0.259 -2.448 -1.021 -0.626
H20 0.544 1.862 0.244 -0.658 -2.923 -0.670
H21 -0.266 0.200 -0.059 1.226 0.753 -0.773